**Geometry and vibrations, computed (isolated molecules, Å, at the energy minimum)**

**CC(C)CCC[SiH3], C6H16Si**

Vibrational wavenumbers, cm⁻¹: 47, 78, 98, 125, 153, 216, 230, 257, 292, 386, 427, 446, 518, 622, 732, 758, 814, 848, 929, 949, 952, 966, 969, 970, 988, 1036, 1069, 1078, 1147, 1202, 1214, 1224, 1293, 1309, 1341, 1364, 1378, 1402, 1406, 1422, 1456, 1483, 1495, 1501, 1505, 1511, 1518, 2240, 2241, 2246, 3001, 3009, 3015, 3024, 3025, 3028, 3042, 3059, 3078, 3096, 3102, 3109, 3116
Zero-point energy: 536 kJ/mol
Entropy at 298.15 K (vibrations below 60 cm^-1 counted as 60): 418.3 J/(mol K)
Rotational constants (GHz): 5.786, 0.691, 0.646

23
CC(C)CCC[SiH3] C6H16Si
C 1.112 1.022 -1.870
H 0.002 -1.077 4.796
H 1.830 0.214 -2.028
H -0.686 1.064 3.958
C -0.761 -0.255 -2.922
H 1.138 1.666 -2.749
H -0.101 -1.091 -3.158
H -1.770 -0.650 -2.799
H -1.223 -1.224 2.054
H -0.660 1.001 1.030
H 0.444 -1.724 1.892
H 1.595 0.372 3.737
C -0.343 -0.502 -0.469
H 1.011 0.503 0.876
H -0.763 0.421 -3.777
C -0.286 0.453 -1.659
H -0.968 1.285 -1.454
H -1.347 -0.935 -0.414
C -0.196 -0.850 2.041
Si 0.194 -0.097 3.707
H 1.450 1.610 -1.018
H 0.342 -1.338 -0.652
C -0.016 0.130 0.879

**CC(C)CCCc1ccc(Cl)cc1, C12H17Cl**

Vibrational wavenumbers, cm⁻¹: 26, 28, 36, 94, 124, 162, 187, 231, 257, 268, 286, 362, 367, 381, 407, 416, 441, 468, 548, 641, 644, 724, 770, 807, 822, 841, 845, 893, 930, 952, 964, 973, 980, 988, 1024, 1036, 1081, 1110, 1119, 1138, 1151, 1196, 1204, 1215, 1232, 1252, 1303, 1315, 1323, 1338, 1365, 1372, 1378, 1406, 1408, 1423, 1438, 1483, 1494, 1496, 1499, 1503, 1511, 1518, 1531, 1621, 1647, 3004, 3008, 3025, 3026, 3028, 3035, 3047, 3073, 3085, 3097, 3102, 3109, 3117, 3172, 3177, 3210, 3211
Zero-point energy: 685 kJ/mol
Entropy at 298.15 K (vibrations below 60 cm^-1 counted as 60): 488.2 J/(mol K)
Rotational constants (GHz): 1.213, 0.286, 0.268

30
CC(C)CCCc1ccc(Cl)cc1 C12H17Cl
H 1.485 4.109 -0.533
C 0.874 -1.070 -0.796
H 1.724 -0.596 -0.300
H -0.382 -0.681 -2.503
C -1.613 2.876 -1.146
H 1.284 -0.166 -2.707
C -1.257 1.594 -1.550
C -1.167 -2.514 2.178
Cl -1.044 5.370 -0.277
H -1.131 -1.669 -0.344
C -0.259 -1.288 0.198
C 0.073 -2.257 1.331
C 1.211 -1.745 2.206
H -1.990 -2.891 1.571
H 1.420 -2.442 3.017
H -2.033 0.896 -1.837
H 0.942 -0.784 2.651
H 1.223 -2.039 -1.163
C 0.722 3.397 -0.813
H -1.499 -1.588 2.654
H 2.132 -1.608 1.641
H -2.647 3.183 -1.117
C 0.459 -0.208 -1.992
C 0.076 1.191 -1.593
C 1.056 2.112 -1.220
C -0.616 3.768 -0.779
H 2.099 1.824 -1.253
H -0.966 -3.240 2.966
H 0.384 -3.206 0.881
H -0.561 -0.328 0.629

**CC(C)CCCc1ccc(F)cc1, C12H17F**

Vibrational wavenumbers, cm⁻¹: 27, 30, 40, 102, 135, 166, 200, 232, 257, 308, 324, 375, 390, 421, 426, 438, 457, 488, 560, 646, 718, 726, 788, 822, 830, 844, 853, 893, 930, 949, 961, 974, 975, 988, 1024, 1035, 1081, 1105, 1134, 1152, 1176, 1203, 1215, 1232, 1253, 1263, 1306, 1319, 1324, 1338, 1365, 1373, 1378, 1406, 1408, 1423, 1449, 1483, 1494, 1496, 1499, 1503, 1511, 1519, 1553, 1643, 1660, 3004, 3007, 3024, 3025, 3028, 3035, 3046, 3072, 3084, 3096, 3101, 3108, 3116, 3175, 3179, 3214, 3214
Zero-point energy: 689 kJ/mol
Entropy at 298.15 K (vibrations below 60 cm^-1 counted as 60): 477.9 J/(mol K)
Rotational constants (GHz): 1.344, 0.353, 0.334

30
CC(C)CCCc1ccc(F)cc1 C12H17F
C 1.117 2.405 -0.309
C 0.433 2.514 2.383
H -1.812 -0.924 0.223
H -0.110 -3.182 1.259
C 2.045 2.870 0.614
H -1.463 -0.268 -2.181
H -0.704 -4.425 0.159
H -2.132 1.445 -0.501
H 0.936 -3.687 -1.569
H -1.462 1.735 1.766
C -0.480 2.052 1.440
C -0.156 1.989 0.086
C 0.785 -2.643 -1.292
C -0.607 -2.436 -0.706
H -1.150 2.109 -1.795
H -1.831 -3.273 0.881
H 1.547 -2.380 -0.555
C -1.126 1.447 -0.928
H 1.387 2.369 -1.357
H 0.952 -2.037 -2.180
H -0.092 -0.741 0.506
C -0.772 0.029 -1.387
H 3.031 3.195 0.317
H 0.188 2.567 3.433
C -0.832 -0.993 -0.261
F 2.573 3.361 2.850
H -1.345 -2.668 -1.482
H 0.227 0.043 -1.829
C -0.830 -3.386 0.464
C 1.682 2.912 1.948

**CC(C)CCCc1ccc([N+](=O)[O-])cc1, C12H17NO2**

Vibrational wavenumbers, cm⁻¹: 22, 28, 33, 56, 90, 121, 157, 183, 231, 241, 257, 274, 350, 357, 377, 395, 418, 440, 456, 528, 544, 627, 641, 705, 753, 770, 806, 823, 851, 866, 872, 897, 930, 956, 974, 984, 988, 996, 1025, 1036, 1082, 1112, 1133, 1139, 1152, 1197, 1204, 1215, 1233, 1252, 1308, 1323, 1333, 1347, 1365, 1372, 1379, 1387, 1407, 1408, 1424, 1448, 1483, 1495, 1497, 1500, 1504, 1512, 1519, 1535, 1584, 1650, 1654, 3004, 3008, 3026, 3029, 3030, 3040, 3047, 3077, 3090, 3098, 3102, 3109, 3116, 3181, 3187, 3234, 3234
Zero-point energy: 717 kJ/mol
Entropy at 298.15 K (vibrations below 60 cm^-1 counted as 60): 516.2 J/(mol K)
Rotational constants (GHz): 1.066, 0.252, 0.240

32
CC(C)CCCc1ccc([N+](=O)[O-])cc1 C12H17NO2
C 1.696 -3.214 -0.994
H 1.037 1.904 3.346
H -0.424 -0.004 2.700
C -1.453 -0.963 -0.668
C -1.194 0.959 0.947
C 0.418 1.947 2.464
C -1.153 2.122 0.174
C 0.738 -1.690 -2.728
H -3.041 0.165 0.253
C -2.049 -0.202 0.521
H -2.175 -0.886 1.362
O 1.297 5.191 1.330
C 0.440 -2.493 -1.467
H 1.463 -0.902 -2.512
O 1.970 4.083 3.064
C -0.344 3.191 0.526
C -0.115 -1.614 -0.347
H -0.318 -3.246 -1.710
C -0.401 0.890 2.092
H -0.156 -1.222 -3.138
C 0.433 3.082 1.670
H 1.498 -3.812 -0.104
H 2.084 -3.876 -1.768
N 1.298 4.203 2.050
H -1.767 2.192 -0.715
H -0.230 -2.224 0.555
H 1.161 -2.330 -3.501
H -2.164 -1.732 -0.981
H -1.345 -0.274 -1.508
H 0.624 -0.843 -0.106
H -0.306 4.096 -0.060
H 2.477 -2.493 -0.747

**CC(C)CCCc1cccs1, C10H16S**

Vibrational wavenumbers, cm⁻¹: 32, 43, 53, 111, 141, 217, 238, 274, 284, 336, 365, 393, 423, 492, 509, 569, 615, 660, 706, 755, 761, 832, 834, 866, 879, 912, 929, 942, 968, 982, 1008, 1059, 1080, 1096, 1119, 1143, 1182, 1203, 1222, 1242, 1276, 1308, 1339, 1358, 1370, 1390, 1398, 1403, 1408, 1422, 1482, 1486, 1490, 1494, 1500, 1502, 1511, 1520, 1582, 3013, 3023, 3024, 3028, 3034, 3041, 3058, 3077, 3088, 3095, 3101, 3108, 3110, 3203, 3222, 3254
Zero-point energy: 623 kJ/mol
Entropy at 298.15 K (vibrations below 60 cm^-1 counted as 60): 453.0 J/(mol K)
Rotational constants (GHz): 1.751, 0.537, 0.479

27
CC(C)CCCc1cccs1 C10H16S
H -1.804 -1.979 1.297
C 1.264 -1.150 0.676
H -0.050 -1.045 2.371
H -1.088 -0.641 -0.671
H 4.088 2.201 -1.658
C 3.375 1.422 -1.449
C 1.959 -0.285 -0.329
H 1.995 -1.753 1.218
H 0.627 -1.847 0.130
C -2.553 0.892 -0.496
H -1.988 1.621 -1.076
H -3.180 -1.645 0.251
C -2.434 -1.184 0.899
C 2.566 0.759 -2.324
H 1.046 -0.850 -2.193
C 1.756 -0.218 -1.679
H -0.089 1.323 0.445
H -3.107 1.432 0.274
H -2.959 -0.721 1.737
H 1.105 0.265 2.286
C -1.627 -0.139 0.138
S 3.152 0.861 0.156
C -0.608 0.562 1.034
H -3.278 0.418 -1.158
C 0.431 -0.348 1.683
H 2.550 0.956 -3.385
H -1.150 1.095 1.822

**CCCBr, C3H7Br**

Vibrational wavenumbers, cm⁻¹: 127, 203, 280, 401, 586, 786, 856, 907, 1053, 1063, 1111, 1234, 1265, 1323, 1385, 1422, 1484, 1486, 1508, 1515, 3030, 3042, 3080, 3098, 3118, 3129, 3164
Zero-point energy: 249 kJ/mol
Entropy at 298.15 K (vibrations below 60 cm^-1 counted as 60): 316.0 J/(mol K)
Rotational constants (GHz): 11.150, 2.294, 2.042

11
CCCBr C3H7Br
C -0.192 -0.248 -0.569
H 1.923 -0.662 -0.816
H 1.575 0.827 0.086
H -0.222 0.195 -1.569
C -1.155 0.489 0.347
H -0.885 1.542 0.427
Br 1.516 -1.152 1.567
H -1.143 0.061 1.348
H -0.492 -1.291 -0.677
H -2.173 0.431 -0.034
C 1.248 -0.190 -0.110